Geometry and vibrations of CS[C@@H]1C[C@H](N(C)C)C(=O)O1, C7H13NO2S, calculated (gas phase, Å, at the energy minimum)

24
CS[C@@H]1C[C@H](N(C)C)C(=O)O1
H 0.44 1.51 -1.90
C -2.66 0.25 -1.79
O 0.27 0.21 1.58
H 1.33 -0.15 -1.04
C -0.65 1.54 -1.95
N -1.21 0.22 -1.70
C 1.08 -0.83 0.99
H -3.11 0.92 -1.05
S 2.82 -0.50 1.22
H 2.63 -1.70 3.30
H -1.02 2.29 -1.25
C -0.79 0.50 0.78
H 3.95 -0.51 3.29
H 2.28 0.04 3.49
C 2.91 -0.69 3.00
H -3.05 -0.76 -1.64
H 0.83 -1.76 1.50
H 0.83 -1.85 -0.92
O -1.60 1.33 1.07
C -0.74 -0.39 -0.47
H -1.39 -1.24 -0.26
C 0.71 -0.86 -0.49
H -2.94 0.58 -2.78
H -0.92 1.84 -2.96

Vibrational wavenumbers, cm⁻¹: 40, 76, 83, 107, 157, 170, 188, 229, 243, 271, 297, 346, 394, 405, 482, 520, 592, 625, 715, 739, 812, 824, 910, 954, 982, 987, 1017, 1040, 1072, 1088, 1123, 1133, 1172, 1191, 1198, 1229, 1284, 1309, 1326, 1339, 1356, 1362, 1402, 1445, 1475, 1476, 1488, 1494, 1495, 1506, 1518, 1532, 1840, 2997, 3004, 3039, 3050, 3054, 3077, 3085, 3092, 3120, 3128, 3143, 3149, 3158
Zero-point energy: 126.0 kcal/mol
Entropy at 298.15 K (vibrations below 60 cm^-1 counted as 60): 457.0 J/(mol K)
Rotational constants (GHz): 2.186, 0.530, 0.481